**Conformers of CN(C)CC(=O)Nc1cccc(C(C)(C)C)c1, computed (isolated molecules, atoms numbered as in the SMILES, hydrogens last, machine-learned potential, ±0.1 kcal/mol)**

conformer	shape	ΔE (kcal/mol)
1	C1-N2-C4-C5 77°; N2-C4-C5-O6 -157°; C4-C5-N7-C8 179°; C5-N7-C8-C9 179°; C11-C12-C13-C14 0°; hydrogen bond N7-H···N2 2.14 Å	0.00
2	C1-N2-C4-C5 161°; N2-C4-C5-O6 157°; C4-C5-N7-C8 -179°; C5-N7-C8-C9 1°; C11-C12-C13-C14 180°; hydrogen bond N7-H···N2 2.14 Å	0.36
3	C1-N2-C4-C5 -77°; N2-C4-C5-O6 158°; C4-C5-N7-C8 -179°; C5-N7-C8-C9 4°; C11-C12-C13-C14 121°; hydrogen bond N7-H···N2 2.13 Å	0.46